A distorted molecule: calculated positions (Å), relaxed positions (Å), forces (kJ/mol/Å, ±0.9) and work on the way back, half of force times distance (kJ/mol); atoms in the order of the SMILES, hydrogens last

Fc1ccc(/C=C\[C@@H]2C[C@@H]2CCl)cc1

atom	x (Å)	y (Å)	z (Å)	x0 (Å)	y0 (Å)	z0 (Å)	Fx (kJ/mol/Å)	Fy (kJ/mol/Å)	Fz (kJ/mol/Å)	work (kJ/mol)
F1	-2.181	2.408	3.890	-2.181	2.408	3.890	0.5	0.6	-0.3	0.0
C2	-1.958	1.649	2.804	-1.958	1.649	2.804	-0.1	0.0	-0.9	0.0
C3	-3.020	1.351	1.970	-3.020	1.351	1.970	4.0	-5.7	-1.3	0.0
C4	-2.781	0.559	0.854	-2.781	0.559	0.854	-2.3	-8.0	-12.0	0.0
C5	-1.498	0.086	0.561	-1.498	0.086	0.561	59.1	100.4	99.9	0.0
C6	-1.212	-0.685	-0.605	-1.293	-0.752	-0.630	-490.1	-312.1	-50.5	30.9
C7	-0.224	-0.749	-1.439	-0.224	-0.749	-1.439	237.6	55.9	-110.7	0.0
C8	0.932	0.167	-1.352	0.932	0.167	-1.352	34.0	-0.4	-23.5	0.0
C9	1.920	0.199	-2.490	1.920	0.199	-2.490	1.7	4.7	1.8	0.0
C10	2.337	-0.364	-1.162	2.337	-0.364	-1.162	-1.1	0.1	1.8	0.0
C11	2.577	-1.831	-1.028	2.577	-1.831	-1.028	3.0	4.2	1.2	0.0
Cl12	2.309	-2.368	0.663	2.309	-2.368	0.663	-0.8	-0.2	0.0	0.0
C13	-0.456	0.396	1.442	-0.456	0.396	1.442	-4.6	15.3	24.4	0.0
C14	-0.679	1.180	2.566	-0.679	1.180	2.566	3.3	-1.2	7.5	0.0
H15	-4.005	1.728	2.198	-4.005	1.728	2.198	0.0	-0.7	-0.4	0.0
H16	-3.601	0.311	0.194	-3.601	0.311	0.194	0.3	-0.3	-2.0	0.0
H17	-2.107	-1.423	-0.877	-2.107	-1.423	-0.877	173.8	146.8	56.5	0.0
H18	-0.228	-1.448	-2.269	-0.228	-1.448	-2.269	-16.2	1.1	14.0	0.0
H19	0.736	1.107	-0.857	0.736	1.107	-0.857	-0.3	-0.3	-1.4	0.0
H20	2.332	1.148	-2.793	2.332	1.148	-2.793	1.5	-0.1	-1.0	0.0
H21	1.750	-0.504	-3.295	1.750	-0.504	-3.295	-0.3	-0.1	-0.4	0.0
H22	2.990	0.252	-0.558	2.990	0.252	-0.558	1.0	-0.1	-0.6	0.0
H23	1.900	-2.411	-1.646	1.900	-2.411	-1.646	-1.9	-2.1	-1.4	0.0
H24	3.602	-2.096	-1.270	3.602	-2.096	-1.270	-0.2	-0.5	-0.1	0.0
H25	0.530	-0.012	1.265	0.530	-0.012	1.265	-1.4	2.3	-1.5	0.0
H26	0.115	1.416	3.259	0.115	1.416	3.259	-0.4	0.1	0.7	0.0

Sum of the work: 30.9 kJ/mol. Energy above the relaxed shape: 32.8 kJ/mol